**Tautomers, calculated (gas phase, 298.15 K, from a machine-learned potential, ±0.018 eV)**

tautomer A	tautomer B	ΔH (A to B) (eV)	ΔG (A to B) (eV)	B at equilibrium (%)
CCC1=C(O)OCC1F	CCC1C(=O)OCC1F	-0.871	-0.837	>99